## Tautomers, computed (gas phase, 298.15 K, ±0.4 kcal/mol)

tautomer A: tautomer B, ΔH (A to B) (kcal/mol), ΔG (A to B) (kcal/mol), B at equilibrium (%)
[O-][NH+](O)C1=CC(S)CO1: O=[N+]([O-])C1CC(S)CO1, -36.1, -35.8, >99
[O-][N+](O)=C1CC(S)CO1: O=[N+]([O-])C1CC(S)CO1, -14.8, -14.8, >99
OCCN=C(O)OCO: O=C(NCCO)OCO, -18.5, -18.9, >99
CN(C)CSCC(=N)O: CN(C)CSCC(N)=O, -13.4, -13.9, >99
CN(C)CSC=C(N)O: CN(C)CSCC(N)=O, -15.7, -16.3, >99
CCNCC(=N)O: CCNCC(N)=O, -12.8, -13.0, >99
CCNC=C(N)O: CCNCC(N)=O, -21.1, -21.3, >99
C=CC(C)=O: C=CC(=C)O, 9.8, 10.4, <1
CNC(O)=CN[N+](=O)[O-]: CNC(=O)CN[N+](=O)[O-], -20.8, -22.2, >99
CN=C(O)CN[N+](=O)[O-]: CNC(=O)CN[N+](=O)[O-], -14.0, -14.5, >99
O=C1C=CCC(=O)C1: Oc1cccc(O)c1, -11.1, -10.4, >99
O=C1C=CCC(O)=C1: Oc1cccc(O)c1, -12.5, -12.2, >99
O=C1C=C(O)C=CC1: Oc1cccc(O)c1, -13.8, -13.2, >99
O=C1C=CC=C(O)C1: Oc1cccc(O)c1, -15.5, -14.8, >99